## Geometry of O=C(O[C@@H]1CCOCO1)c1cn[nH]c1, C8H10N2O4 (computed, gas phase, Å, at the energy minimum)

24
C8H10N2O4
O -1.101 -1.443 -1.059
C 0.035 -1.107 -0.841
O 0.378 0.025 -0.171
C -0.692 0.772 0.352
C -0.242 2.199 0.560
C -1.343 2.932 1.312
O -1.683 2.231 2.499
C -2.070 0.923 2.194
O -1.034 0.191 1.589
C 1.223 -1.836 -1.274
C 2.591 -1.550 -1.069
N 3.367 -2.462 -1.634
N 2.501 -3.331 -2.198
C 1.214 -3.003 -2.011
H -1.549 0.706 -0.326
H 0.674 2.190 1.149
H -0.048 2.676 -0.400
H -2.234 3.029 0.679
H -1.027 3.926 1.616
H -2.306 0.425 3.127
H -2.942 0.940 1.525
H 3.026 -0.724 -0.534
H 2.865 -4.124 -2.692
H 0.397 -3.588 -2.392

Rotational constants (GHz): 2.231, 0.309, 0.291